## Dissociation curves of C[C@@H]1CSCS1 and CF, S···H (calculated, isolated molecules, molecules kept rigid in the shapes that they have in contact, zero with the same shapes far apart, ±0.4 kJ/mol)

| distance (Å) | energy (kJ/mol) |
| --- | --- |
| 2.54 | -6 |
| 2.74 | -13 |
| 2.94 | -14 |
| 3.14 | -13 |
| 3.34 | -12 |
| 3.64 | -9 |
| 3.94 | -7 |
| 4.44 | -4 |
| 4.94 | -3 |
| 5.94 | -1 |
| 6.94 | -1 |
| 8.94 | 0 |